**Enthalpies of isomers (calculated, isolated molecules, 298.15 K)**

C10H13ClN2 (±0.01 eV)

isomer                   relative enthalpy (eV)
CN(C)/C=N\Cc1ccc(Cl)cc1  0.346
CN(C)/C=N/Cc1ccc(Cl)cc1  0.000

C11H12ClN (±0.01 eV)

isomer                   relative enthalpy (eV)
Nc1ccc(/C=C\C=C/CCl)cc1  0.170
Nc1ccc(/C=C\C=C\CCl)cc1  0.111
Nc1ccc(/C=C/C=C\CCl)cc1  0.062
Nc1ccc(/C=C/C=C/CCl)cc1  0.000

C16H10N4OS (±0.04 eV)

isomer                               relative enthalpy (eV)
O=C(Nc1ccccc1)c1ccc2nc3sncc3nc2c1    0.440
O=C(Nc1ccc2c(c1)ncc1cnccc12)c1ccsn1  0.000